Bonds broken and formed, calculated (gas phase, 298.15 K, bond dissociation enthalpies in kcal/mol, ±0.5 kcal/mol):

C=CCNC=CC(=C)C + chlorine (ClCl) → C=C(C)Cl + C=CCNC=CCl
Broken: C-C in C=CCNC=CC(=C)C 114.8, Cl-Cl in chlorine (ClCl) 57.8
Formed: C-Cl in C=C(C)Cl 94.0, C-Cl in C=CCNC=CCl 97.5
ΔH = 172.6 - 191.5 = -18.9 kcal/mol

C=CCNC=CC(=O)O + methane (C) → 1-butene (C=CCC) + NC=CC(=O)O
Broken: C-N in C=CCNC=CC(=O)O 64.3, C-H in methane (C) 104.7
Formed: C-C in 1-butene (C=CCC) 75.0, N-H in NC=CC(=O)O 95.7
ΔH = 169.0 - 170.7 = -1.7 kcal/mol

C=CCNC=CC1CO1 + ammonia (N) → aminooxirane (NC1CO1) + C=CCNC=C
Broken: C-C in C=CCNC=CC1CO1 109.2, N-H in ammonia (N) 107.2
Formed: C-N in aminooxirane (NC1CO1) 97.5, C-H in C=CCNC=C 112.7
ΔH = 216.4 - 210.2 = 6.2 kcal/mol

C=CCNC=CC=O + hydrogen fluoride (F) → O=CC=CNCF + ethylene (C=C)
Broken: C-C in C=CCNC=CC=O 90.4, F-H in hydrogen fluoride (F) 136.3
Formed: C-F in O=CC=CNCF 106.1, C-H in ethylene (C=C) 110.5
ΔH = 226.7 - 216.6 = 10.1 kcal/mol

C=CCNC=CCC#N + hydrogen ([H][H]) → CNC=CCC#N + ethylene (C=C)
Broken: C-C in C=CCNC=CCC#N 92.6, H-H in hydrogen ([H][H]) 104.1
Formed: C-H in CNC=CCC#N 92.8, C-H in ethylene (C=C) 110.5
ΔH = 196.7 - 203.3 = -6.6 kcal/mol